Electron affinities of radicals, computed (gas phase, 298.15 K, ±0.5 kcal/mol)

| radical | anion | electron affinity (kcal/mol) |
| --- | --- | --- |
| C=CC(=O)[CH]C1CC1 | C=CC(=O)[CH-]C1CC1 | 40.7 |
| CC#CC1COC(=O)[C]1Br | CC#CC1COC(=O)[C-]1Br | 51.5 |
| C[N]c1cc(N=Cc2ccc(C)cc2C)cnn1 | C[N-]c1cc(N=Cc2ccc(C)cc2C)cnn1 | 52.1 |